Relaxed molecules: calculated positions (Å); atoms in the order of the SMILES, hydrogens last

**CC(C)(C)C/C(O)=C\C(N)=O**

Bonds of each atom but hydrogen, with their lengths:
C1: C2 1.526, H12 1.092, H13 1.089, H14 1.090
C2: C1 1.526, C3 1.528, C4 1.527, C5 1.546
C3: C2 1.528, H15 1.091, H16 1.094, H17 1.090
C4: C2 1.527, H18 1.092, H19 1.089, H20 1.091
C5: C2 1.546, C6 1.494, H21 1.086, H22 1.097
C6: C5 1.494, O7 1.361, C8 1.345
O7: C6 1.361, H23 0.960
C8: C6 1.345, C9 1.471, H24 1.082
C9: C8 1.471, N10 1.368, O11 1.223
N10: C9 1.368, H25 1.003, H26 1.001
O11: C9 1.223

Angles: C1–C2–C3 109°, C1–C2–C4 109°, C1–C2–C5 110°, C3–C2–C4 109°, C3–C2–C5 112°, C4–C2–C5 107°, C2–C5–C6 116°, C5–C6–O7 116°, C5–C6–C8 127°, O7–C6–C8 116°, C6–C8–C9 125°, C8–C9–N10 113°, C8–C9–O11 126°, N10–C9–O11 121°

C6=C8 E: O7 and C9 on opposite sides

atom,x (Å),y (Å),z (Å)
C1,-0.151,0.898,1.389
C2,-0.778,1.076,0.009
C3,-0.162,2.294,-0.677
C4,-2.281,1.298,0.161
C5,-0.598,-0.206,-0.837
C6,0.814,-0.632,-1.074
O7,1.490,0.029,-2.053
C8,1.489,-1.603,-0.434
C9,0.941,-2.453,0.634
N10,1.830,-3.384,1.097
O11,-0.193,-2.396,1.088
H12,-0.332,1.787,1.997
H13,-0.573,0.032,1.897
H14,0.927,0.753,1.317
H15,-0.383,3.198,-0.108
H16,-0.571,2.433,-1.682
H17,0.923,2.212,-0.748
H18,-2.760,1.422,-0.812
H19,-2.746,0.451,0.664
H20,-2.476,2.195,0.751
H21,-1.119,-1.021,-0.343
H22,-1.066,-0.043,-1.816
H23,0.916,0.703,-2.425
H24,2.508,-1.781,-0.750
H25,1.553,-3.919,1.899
H26,2.800,-3.342,0.855

**C=C(C)/C(COC(C)=O)=N/C**

Bonds of each atom but hydrogen, with their lengths:
C1: C2 1.339, H12 1.081, H13 1.080
C2: C1 1.339, C3 1.500, C4 1.482
C3: C2 1.500, H14 1.088, H15 1.089, H16 1.089
C4: C2 1.482, C5 1.517, N10 1.277
C5: C4 1.517, O6 1.437, H17 1.087, H18 1.085
O6: C5 1.437, C7 1.347
C7: O6 1.347, C8 1.498, O9 1.205
C8: C7 1.498, H19 1.088, H20 1.086, H21 1.084
O9: C7 1.205
N10: C4 1.277, C11 1.455
C11: N10 1.455, H22 1.090, H23 1.086, H24 1.093

Angles: C1–C2–C3 121°, C1–C2–C4 122°, C3–C2–C4 116°, C2–C4–C5 118°, C2–C4–N10 117°, C5–C4–N10 124°, C4–C5–O6 113°, C5–O6–C7 115°, O6–C7–C8 111°, O6–C7–O9 123°, C8–C7–O9 126°, C4–N10–C11 120°

C4=N10 Z: C5 and C11 on the same side

atom,x (Å),y (Å),z (Å)
C1,-1.700,-1.531,0.736
C2,-0.477,-1.186,1.159
C3,0.395,-2.151,1.906
C4,0.077,0.170,0.937
C5,-0.730,1.152,0.109
O6,-1.038,0.647,-1.201
C7,-0.016,0.667,-2.078
C8,-0.421,0.056,-3.384
O9,1.070,1.121,-1.820
N10,1.189,0.445,1.502
C11,1.796,1.756,1.333
H12,-2.085,-2.522,0.931
H13,-2.339,-0.857,0.185
H14,1.345,-2.285,1.393
H15,0.630,-1.768,2.898
H16,-0.103,-3.115,1.998
H17,-1.699,1.322,0.572
H18,-0.205,2.096,0.011
H19,-0.652,-0.996,-3.229
H20,-1.318,0.540,-3.759
H21,0.391,0.156,-4.095
H22,1.947,1.987,0.278
H23,2.758,1.756,1.836
H24,1.184,2.542,1.782